Bond lengths and angles of CP(C)C[P@@](CS)c1ccccn1 (calculated, isolated molecules, atoms numbered as in the SMILES, hydrogens last)

bond     length (Å)
C1-P2    1.835
P2-C3    1.836
P2-C4    1.846
C4-P5    1.841
P5-C6    1.847
C6-S7    1.814
P5-C8    1.832
C8:C9    1.395
C9:C10   1.389
C10:C11  1.387
C11:C12  1.390
C12:N13  1.333
N13:C8   1.342

angle        value (degrees)
C1-P2-C3     99.4
C1-P2-C4     99.7
C3-P2-C4     98.7
P2-C4-P5     111.9
C4-P5-C6     101.8
C4-P5-C8     101.1
C6-P5-C8     98.3
P5-C6-S7     118.2
P5-C8-C9     123.8
P5-C8-N13    113.7
C9-C8-N13    122.4
C8-C9-C10    118.9
C9-C10-C11   118.9
C10-C11-C12  118.2